**Bonds broken and formed, computed (isolated molecules, 298.15 K, bond dissociation enthalpies in kcal/mol, from a machine-learned potential, ±0.5 kcal/mol)**

C#CCC(O)C(=O)NCOC + hydrogen ([H][H]) -> COCN + C#CCC(O)C=O; broken N-C in C#CCC(O)C(=O)NCOC 101.2, H-H in hydrogen ([H][H]) 104.1; formed N-H in COCN 102.3, C-H in C#CCC(O)C=O 91.7; ΔH 205.3 - 194.0 = 11.3 kcal/mol

C#CCNC(=O)C(CC)C1CC1 + ammonia (N) -> CCC(N)C1CC1 + C#CCNC=O; broken C-C in C#CCNC(=O)C(CC)C1CC1 85.9, N-H in ammonia (N) 107.2; formed C-N in CCC(N)C1CC1 84.8, C-H in C#CCNC=O 94.5; ΔH 193.1 - 179.3 = 13.8 kcal/mol